## Computed enthalpies of homolysis of [N-]=[N+]=NC[SiH3] (gas phase, 298.15 K, ±0.017 eV)

bond  radicals formed              enthalpy of homolysis (eV)
C-N   [N]=[N+]=[N-] + [CH2][SiH3]  2.873
C-Si  [CH2]N=[N+]=[N-] + [SiH3]    3.230
C-H   [N-]=[N+]=N[CH][SiH3] + [H]  3.780
Si-H  [N-]=[N+]=NC[SiH2] + [H]     4.033